Car of single atoms of Mg and O, Mg13O13, calculated:

Start (Å):
O (-6.82, 0.02, -0.02); Mg (-4.85, -0.09, 0.01); O (-2.87, -0.01, -0.00); Mg (-0.79, 0.01, 0.04); O (1.25, 0.06, 0.09); Mg (3.27, -0.03, -0.04); O (5.21, 0.01, -0.01); Mg (6.92, 0.35, 0.01); O (6.90, 2.52, -0.09); Mg (5.28, 2.74, 0.05); O (3.36, 2.88, -0.00); Mg (2.40, 4.81, -0.10); O (0.78, 5.55, -0.02); Mg (-1.26, 5.42, -0.05); O (-3.00, 5.17, 0.06); Mg (-3.93, 3.24, 0.01); O (-5.54, 2.80, 0.02); Mg (-6.84, 2.00, 0.03); O (-2.27, -2.04, -0.06); Mg (-6.09, -2.09, -0.01); O (-5.11, -3.74, -0.02); Mg (-3.25, -3.76, 0.01); O (6.12, -2.05, 0.04); Mg (2.28, -2.06, 0.02); O (3.14, -3.71, 0.01); Mg (5.04, -3.77, -0.11)

Relaxed: Mg13O13
Energy released: 26.4 eV, ±2%

Relaxed positions (Å):
O -6.76 -0.93 1.00
Mg -4.63 -0.48 1.25
O -2.80 -0.01 1.09
Mg -1.09 0.62 0.14
O 0.65 1.20 -0.56
Mg 2.72 1.05 -0.60
O 4.23 0.41 0.41
Mg 6.27 -0.23 0.54
O 6.86 1.55 0.54
Mg 5.15 2.10 0.13
O 3.63 2.83 -0.80
Mg 2.50 4.17 -1.24
O 0.73 4.50 -1.25
Mg -0.18 3.02 -0.68
O -1.83 2.43 0.07
Mg -3.36 1.88 0.91
O -5.20 1.45 1.24
Mg -6.90 0.89 1.08
O -0.97 -1.16 -0.72
Mg -6.10 -2.49 0.31
O -4.31 -2.27 0.40
Mg -2.50 -1.70 0.13
O 5.83 -1.91 -0.15
Mg 0.74 -0.65 -1.33
O 2.55 -0.77 -1.48
Mg 4.14 -1.29 -0.57

Heart of single atoms of S, S20:

Start (Å):
S (-0.02, 2.07, -0.01); S (0.96, 3.79, -0.02); S (2.56, 4.78, 0.11); S (4.55, 4.65, 0.00); S (6.11, 3.36, 0.02); S (6.56, 1.52, 0.00); S (6.00, -0.31, 0.02); S (4.66, -1.91, -0.01); S (3.16, -3.23, -0.06); S (1.74, -4.67, -0.08); S (0.42, -6.06, 0.03); S (-1.64, -4.61, -0.10); S (-3.15, -3.33, 0.02); S (-4.58, -1.85, -0.04); S (-6.01, -0.34, -0.04); S (-6.61, 1.44, 0.03); S (-6.02, 3.32, 0.01); S (-4.55, 4.60, -0.07); S (-2.53, 4.77, 0.01); S (-0.81, 3.76, -0.07)

Relaxed: 2 S6, S5 and S3
Energy released: 20.9 eV, ±2%

Ladder of single atoms of Cl and Na, Na8Cl8:

Start (Å):
Na 0.05 2.23 -0.06
Cl 0.08 4.64 -0.08
Na -0.08 6.88 -0.02
Cl 0.05 9.24 -0.05
Na 0.14 11.54 0.01
Cl 0.02 13.66 0.06
Na 4.88 -0.01 0.05
Cl 4.84 2.21 0.02
Na 4.80 4.63 -0.09
Cl 4.91 6.88 0.06
Na 4.77 9.15 -0.01
Cl 4.95 11.48 0.02
Na 4.82 13.87 0.01
Cl 2.46 2.56 -0.03
Na 2.40 7.23 0.06
Cl 2.42 11.77 0.04

Relaxed: Na8Cl8
Energy released: 1147 kJ/mol, ±2%

Ladder of single atoms of Mg and O, Mg8O9:

Start (Å):
O 0.04 0.06 -0.05
Mg 0.02 1.95 0.17
O 0.01 3.66 0.09
Mg 0.02 5.61 0.08
O -0.09 7.53 -0.00
Mg 0.02 9.42 -0.02
O -0.05 11.34 0.01
Mg 4.00 0.08 -0.02
O 4.03 1.84 -0.12
Mg 3.93 3.80 -0.03
O 3.95 5.71 -0.05
Mg 3.97 7.53 0.08
O 3.92 9.48 0.18
Mg 4.03 11.30 -0.06
O 2.14 2.09 -0.01
Mg 1.92 5.92 0.03
O 1.99 9.69 0.03

Relaxed: Mg8O9
Energy released: 1721 kJ/mol, ±2%